# Conformers (computed, gas phase, atoms numbered as in the SMILES, hydrogens last, ±0.1 kcal/mol)

## O=CC[C@H](CF)Cc1cccs1

conformer: shape, relative energy (kcal/mol)
- 1: O1-C2-C3-C4 6°; C2-C3-C4-C5 -163°; C3-C4-C5-F6 -61°; C3-C4-C7-C8 -174°; C4-C7-C8-C9 -102°, 0.00
- 2: O1-C2-C3-C4 -4°; C2-C3-C4-C5 -71°; C3-C4-C5-F6 -62°; C3-C4-C7-C8 -63°; C4-C7-C8-C9 -66°, 0.18
- 3: O1-C2-C3-C4 3°; C2-C3-C4-C5 -172°; C3-C4-C5-F6 61°; C3-C4-C7-C8 44°; C4-C7-C8-C9 -103°, 0.38
- 4: O1-C2-C3-C4 -7°; C2-C3-C4-C5 65°; C3-C4-C5-F6 168°; C3-C4-C7-C8 -51°; C4-C7-C8-C9 110°, 0.60
- 5: O1-C2-C3-C4 -112°; C2-C3-C4-C5 -171°; C3-C4-C5-F6 64°; C3-C4-C7-C8 62°; C4-C7-C8-C9 -86°, 1.20

## C[Si](C)(C)CC(=O)Nc1ncc(NNCNc2cc[nH]c2)nc1O

- 1: C1-Si2-C5-C6 65°; Si2-C5-C6-O7 88°; C5-C6-N8-C9 165°; C6-N8-C9-N10 -147°; C11-C12-N13-N14 -28°; hydrogen bond O24-H···O7 1.63 Å, 0.00
- 2: C1-Si2-C5-C6 75°; Si2-C5-C6-O7 -72°; C5-C6-N8-C9 -166°; C6-N8-C9-N10 152°; C11-C12-N13-N14 154°; hydrogen bond O24-H···O7 1.61 Å, 0.11
- 3: C1-Si2-C5-C6 45°; Si2-C5-C6-O7 -91°; C5-C6-N8-C9 -173°; C6-N8-C9-N10 -68°; C11-C12-N13-N14 158°; hydrogen bond N20-H···O7 2.03 Å, 2.45
- 4: C1-Si2-C5-C6 174°; Si2-C5-C6-O7 -86°; C5-C6-N8-C9 -167°; C6-N8-C9-N10 149°; C11-C12-N13-N14 -29°; hydrogen bond O24-H···O7 1.61 Å, 2.95
- 5: C1-Si2-C5-C6 94°; Si2-C5-C6-O7 -89°; C5-C6-N8-C9 -5°; C6-N8-C9-N10 -8°; C11-C12-N13-N14 -29°, 5.26